Enthalpies of isomers of C8H15NO, computed (isolated molecules, 298.15 K, ±1.9 kJ/mol)

| isomer | relative enthalpy (kJ/mol) |
| --- | --- |
| C=CC[C@@H](C)CNC(C)=O | 0.0 |
| CC[C@@H]1CC[C@H]1NC(C)=O | 4.9 |
| CC(=O)C1CCN(C)CC1 | 16.4 |
| C=C(C)[C@@H](N)CCC(C)=O | 39.0 |
| CCN1CCC(C=O)CC1 | 42.0 |
| CC(C)(C)C/N=C/CC=O | 59.8 |
| CC(C)/C=C/[C@@H](C=O)CN | 75.8 |
| C=CC/C(CC(C)C)=N\O | 183.3 |